Calculated geometry of c1ccc(CC[C@@H]2CNC[C@@H]3CCC[C@@H]23)nc1, C15H22N2 (isolated molecules, Å, at the energy minimum):

39
c1ccc(CC[C@@H]2CNC[C@@H]3CCC[C@@H]23)nc1
C 1.9205 -1.9035 -0.4739
H 0.1502 -2.5827 0.5463
H 0.6577 1.8486 1.9615
H -2.0065 0.1621 -1.3118
C 0.4303 -1.7797 -0.1421
H 0.5180 -1.0137 2.4749
H 1.6468 0.0614 -4.4745
C -2.4187 -0.4300 -0.4913
H 1.8101 -0.1349 1.6736
H 0.3023 0.3613 -0.2350
H -3.8581 1.8734 1.4682
H -3.6992 0.2870 2.2102
H -4.1345 0.9130 -0.6924
H -0.1309 -1.9359 -1.0644
C -1.1211 1.1636 2.6589
C 0.0260 -0.4393 0.4642
H 2.0967 -2.8758 -0.9363
H 4.4011 1.8580 -1.7298
H -1.7452 -1.1478 1.4150
H -4.5029 -0.5584 0.1780
H 3.3066 1.8405 -3.9842
H 2.5270 -1.8599 0.4311
C 2.1359 0.1028 -3.5094
C 2.3685 -0.8359 -1.4321
H -1.4394 0.3911 3.3668
C 3.0664 1.0987 -3.2369
C -1.8587 0.9736 1.3474
C -3.7364 0.2002 0.0279
C 0.7284 -0.1724 1.8046
H -1.3413 2.1299 3.1147
C 3.6700 1.1045 -1.9877
C 3.3158 0.1221 -1.0731
H 3.7638 0.0931 -0.0893
C -3.3806 0.9000 1.3634
N 0.3289 1.0521 2.4942
H -2.5617 -1.4432 -0.8631
C -1.4716 -0.3533 0.7038
H -1.5499 1.7743 0.6611
N 1.7854 -0.8446 -2.6386

Rotational constants (GHz): 0.808, 0.272, 0.249